Computed bond lengths and angles (isolated molecules, atoms numbered as in the SMILES, hydrogens last):

**O=C(Oc1cccc2cscc12)[C@H]1O[C@H]2CCCC[C@@H]21**

bond: length (Å)
- O1=C2: 1.200
- C2-O3: 1.351
- O3-C4: 1.388
- C4:C5: 1.358
- C5:C6: 1.430
- C6:C7: 1.363
- C7:C8: 1.427
- C8:C9: 1.385
- C9:S10: 1.696
- S10:C11: 1.695
- C11:C12: 1.382
- C2-C13: 1.503
- C13-O14: 1.449
- O14-C15: 1.455
- C15-C16: 1.499
- C16-C17: 1.548
- C17-C18: 1.544
- C18-C19: 1.544
- C19-C20: 1.506
- C12:C4: 1.423
- C20-C13: 1.541
- C12:C8: 1.436
- C20-C15: 1.509

angle: value (degrees)
- O1-C2-O3: 125.6
- O1-C2-C13: 123.1
- O3-C2-C13: 111.2
- C2-O3-C4: 119.4
- O3-C4-C5: 124.1
- O3-C4-C12: 114.9
- C5-C4-C12: 120.9
- C4-C5-C6: 119.8
- C5-C6-C7: 121.9
- C6-C7-C8: 119.1
- C7-C8-C9: 129.0
- C7-C8-C12: 119.6
- C9-C8-C12: 111.4
- C8-C9-S10: 111.2

**O=C(Oc1cccc2onnc12)[C@H]1CC[C@H]2NCCCC[C@@H]2N1**

bond: length (Å)
- O1=C2: 1.196
- C2-O3: 1.374
- O3-C4: 1.377
- C4:C5: 1.376
- C5:C6: 1.409
- C6:C7: 1.384
- C7:C8: 1.393
- C8:O9: 1.338
- O9:N10: 1.456
- N10:N11: 1.246
- N11:C12: 1.384
- C2-C13: 1.526
- C13-C14: 1.523
- C14-C15: 1.521
- C15-C16: 1.527
- C16-N17: 1.456
- N17-C18: 1.454
- C18-C19: 1.533
- C19-C20: 1.526
- C20-C21: 1.526
- C21-C22: 1.523
- C22-N23: 1.470
- C12:C4: 1.396
- N23-C13: 1.447
- C12:C8: 1.383
- C22-C16: 1.536

angle: value (degrees)
- O1-C2-O3: 122.6
- O1-C2-C13: 125.4
- O3-C2-C13: 111.9
- C2-O3-C4: 116.0
- O3-C4-C5: 120.9
- O3-C4-C12: 121.4
- C5-C4-C12: 117.6
- C4-C5-C6: 120.5
- C5-C6-C7: 122.7
- C6-C7-C8: 115.5
- C7-C8-O9: 129.1
- C7-C8-C12: 122.7
- O9-C8-C12: 108.2
- C8-O9-N10: 105.2

**O=C(Oc1ccccc1)/C(=N/[C@H]1CC[C@H](/C=N\O)C1)c1nnon1**

bond: length (Å)
- O1=C2: 1.201
- C2-O3: 1.338
- O3-C4: 1.398
- C4:C5: 1.384
- C5:C6: 1.391
- C6:C7: 1.390
- C7:C8: 1.391
- C8:C9: 1.390
- C2-C10: 1.507
- C10=N11: 1.268
- N11-C12: 1.454
- C12-C13: 1.554
- C13-C14: 1.534
- C14-C15: 1.536
- C15-C16: 1.491
- C16=N17: 1.276
- N17-O18: 1.405
- C15-C19: 1.527
- C10-C20: 1.480
- C20:N21: 1.385
- N21:N22: 1.250
- N22:O23: 1.401
- O23:N24: 1.351
- C9:C4: 1.385
- C19-C12: 1.532
- N24:C20: 1.300

angle: value (degrees)
- O1-C2-O3: 126.5
- O1-C2-C10: 121.7
- O3-C2-C10: 111.8
- C2-O3-C4: 117.7
- O3-C4-C5: 116.6
- O3-C4-C9: 121.2
- C5-C4-C9: 122.1
- C4-C5-C6: 118.8
- C5-C6-C7: 120.1
- C6-C7-C8: 120.0
- C7-C8-C9: 120.5
- C8-C9-C4: 118.4
- C2-C10-N11: 119.7
- C2-C10-C20: 113.3

**O=C(Oc1ccccc1)/C(=N/[C@H]1CC[C@@H](/C=N/O)C1)c1nnon1**

bond: length (Å)
- O1=C2: 1.200
- C2-O3: 1.339
- O3-C4: 1.399
- C4:C5: 1.385
- C5:C6: 1.390
- C6:C7: 1.391
- C7:C8: 1.390
- C8:C9: 1.391
- C2-C10: 1.508
- C10=N11: 1.266
- N11-C12: 1.448
- C12-C13: 1.528
- C13-C14: 1.536
- C14-C15: 1.555
- C15-C16: 1.494
- C16=N17: 1.272
- N17-O18: 1.411
- C15-C19: 1.546
- C10-C20: 1.482
- C20:N21: 1.385
- N21:N22: 1.251
- N22:O23: 1.399
- O23:N24: 1.352
- C9:C4: 1.385
- C19-C12: 1.533
- N24:C20: 1.299

angle: value (degrees)
- O1-C2-O3: 126.6
- O1-C2-C10: 122.0
- O3-C2-C10: 111.4
- C2-O3-C4: 118.0
- O3-C4-C5: 121.1
- O3-C4-C9: 116.5
- C5-C4-C9: 122.3
- C4-C5-C6: 118.4
- C5-C6-C7: 120.4
- C6-C7-C8: 120.0
- C7-C8-C9: 120.3
- C8-C9-C4: 118.6
- C2-C10-N11: 119.1
- C2-C10-C20: 113.9